# Enthalpies of homolysis of C=C(C)C1NC1CC#N (computed, gas phase, 298.15 K, some bonds left out, from a machine-learned potential, ±0.02 eV)

bond: radicals formed | enthalpy of homolysis (eV)
- C-C: C=[C]C1NC1CC#N + [CH3] (methyl radical) | 4.361
- C-C: C=[C]C + N#CCC1[CH]N1 | 4.627
- C-C: C=C(C)C1[CH]N1 + [CH2]C#N | 3.937
- C-C: [CH2]C1NC1C(=C)C + [C]#N | 5.176
- C-H: [CH]=C(C)C1NC1CC#N + [H] (hydrogen atom) | 4.918
- C-H: [CH2]C(=C)C1NC1CC#N + [H] (hydrogen atom) | 3.879
- N-H: C=C(C)C1[N]C1CC#N + [H] (hydrogen atom) | 4.192
- C-H: C=C(C)C1N[C]1CC#N + [H] (hydrogen atom) | 4.585
- C-H: C=C(C)C1NC1[CH]C#N + [H] (hydrogen atom) | 3.917